## Computed tautomeric equilibria (gas phase, 298.15 K, ±0.3 to 0.7 kcal/mol)

tautomer A: tautomer B; ΔH (A to B) (kcal/mol); ΔG (A to B) (kcal/mol)
NC(=O)CC(=O)CCO: N=C(O)CC(=O)CCO; 13.6; 12.7
NC(=O)CC(=O)CCO: N=C(O)C=C(O)CCO; 14.4; 14.4
NC(=O)CC(=O)CCO: NC(=O)C=C(O)CCO; -0.3; -0.7
NC(=O)CC(=O)CCO: NC(O)=CC(O)=CCO; 26.2; 25.9
CN=C(CC#N)C(N)=O: CN=C(CC#N)C(=N)O; 10.5; 11.2
CCc1cccc(C(=O)NCSC)c1: CCc1cccc(C(O)=NCSC)c1; 11.8; 11.9
C=CC([SiH3])NC=CCC#N: C=CC([SiH3])N=CCCC#N; -5.3; -5.0
CN(C)c1cnc(S)nc1: CN(C)c1cnc(=S)[nH]c1; 8.0; 8.7
N#Cc1ccc(NC(N)=S)cc1: N#Cc1ccc(NC(=N)S)cc1; 9.9; 9.4
N#Cc1ccc(NC(N)=S)cc1: N#Cc1ccc(N=C(N)S)cc1; 6.3; 5.9
C=CCCC(=O)SCN(C)C: C=CCC=C(O)SCN(C)C; 13.6; 14.2
Cc1ccc(CC(C)OC(=O)CCN)cc1: Cc1ccc(CC(C)OC(O)=CCN)cc1; 23.7; 23.8
NC(=O)CC=NC[N+](=O)[O-]: N=C(O)C=CNC=[N+]([O-])O; 17.3; 17.6
NC(=O)CC=NC[N+](=O)[O-]: NC(=O)CC=NC=[N+]([O-])O; 9.6; 9.5
NC(=O)CC=NC[N+](=O)[O-]: NC(O)=CC=NC=[N+]([O-])O; 12.8; 13.7
NC(=O)CC=NC[N+](=O)[O-]: NC(=O)C=CNC[N+](=O)[O-]; -6.8; -6.5
C=Cc1ccc(S)c(C)c1: CC=C1C=CC(=S)C(C)=C1; 10.7; 10.9
C=Cc1ccc(S)c(C)c1: C=CC1=CC(C)C(=S)C=C1; 25.1; 25.4
COC1CC1=O: COC1=C(O)C1; 22.2; 21.6
COC1CC1=O: COC1C=C1O; 13.9; 13.7